Deprotonation enthalpies, calculated (gas phase, 298.15 K, from a machine-learned potential, ±0.5 kcal/mol)

ON1CCOCC1

| ion formed | atom | deprotonation enthalpy (kcal/mol) |
| --- | --- | --- |
| [O-]N1CCOCC1 | O | 371.9 |

SC1CN(Cl)CCO1

| ion formed | atom | deprotonation enthalpy (kcal/mol) |
| --- | --- | --- |
| [S-]C1CN(Cl)CCO1 | S | 343.8 |

SC1CN(S)CCO1

| ion formed | atom | deprotonation enthalpy (kcal/mol) |
| --- | --- | --- |
| [S-]C1CN(S)CCO1 | S | 340.9 |
| [S-]N1CCOC(S)C1 | S | 344.0 |